**Computed electron affinities of radicals (gas phase, 298.15 K, machine-learned potential, ±2 kJ/mol)**

radical                     anion                        electron affinity (kJ/mol)
CC(=O)OCNC[NH]              CC(=O)OCNC[NH-]              119.0
CC(C)(C)C[N]CC(F)(F)F       CC(C)(C)C[N-]CC(F)(F)F       140.2
CC(=O)OCN[CH]C=O            CC(=O)OCN[CH-]C=O            151.2
[CH2]C(=O)OCNCCl            [CH2-]C(=O)OCNCCl            176.1
[CH2]C(=O)OCNCN             [CH2-]C(=O)OCNCN             179.5
CC(=O)OCN[CH]S(C)(=O)=O     CC(=O)OCN[CH-]S(C)(=O)=O     182.7
[CH2]C(=O)OCNCc1ccccc1      [CH2-]C(=O)OCNCc1ccccc1      191.4
[CH2]C(=O)OCNCOC(C)=O       [CH2-]C(=O)OCNCOC(C)=O       199.0
[CH2]C(=O)OCNCC=O           [CH2-]C(=O)OCNCC=O           208.0
[CH2]C(=O)OCNC[N+](=O)[O-]  [CH2-]C(=O)OCNC[N+](=O)[O-]  211.9
[CH2]C(=O)OCNCS(C)(=O)=O    [CH2-]C(=O)OCNCS(C)(=O)=O    221.3
[CH2]S(=O)(=O)CNCOC(C)=O    [CH2-]S(=O)(=O)CNCOC(C)=O    237.6